Reaction enthalpies from bond strengths (calculated, isolated molecules, 298.15 K, bond dissociation enthalpies in kcal/mol, from a machine-learned potential, ±0.5 kcal/mol):

C=Cc1ccnc(C(=O)O)n1 + C (methane) -> C=Cc1ccnc(C(=O)OC)n1 + [H][H] (hydrogen): ΔH 25.0 kcal/mol
  broken: O-H in C=Cc1ccnc(C(=O)O)n1 110.4, C-H in C (methane) 104.7
  formed: O-C in C=Cc1ccnc(C(=O)OC)n1 86.0, H-H in [H][H] (hydrogen) 104.1

C=Cc1ccnc(C=O)n1 + CCl (chloromethane) -> C=Cc1ccnc(C)n1 + O=CCl: ΔH -10.6 kcal/mol
  broken: C-C in C=Cc1ccnc(C=O)n1 91.0, C-Cl in CCl (chloromethane) 83.6
  formed: C-C in C=Cc1ccnc(C)n1 102.3, C-Cl in O=CCl 82.9